Bonds broken and formed, calculated (isolated molecules, 298.15 K, bond dissociation enthalpies in kJ/mol, machine-learned potential, ±2 kJ/mol)

CN(C)CNCO + CCl (chloromethane) → COCNCN(C)C + Cl (hydrogen chloride): ΔH 23.4 kJ/mol
  broken: O-H in CN(C)CNCO 450.1, C-Cl in CCl (chloromethane) 349.7
  formed: O-C in COCNCN(C)C 345.3, H-Cl in Cl (hydrogen chloride) 431.1